Computed geometry and vibrations of FC(F)(F)[C@H]1CCCC[C@H]1S, C7H11F3S (isolated molecules, Å, at the energy minimum):

22
FC(F)(F)[C@H]1CCCC[C@H]1S C7H11F3S
H -1.349 1.994 0.241
C -0.330 0.291 -1.728
F -0.985 -1.576 2.654
C -0.432 -0.598 0.592
H 0.166 2.799 0.609
H 1.291 1.625 -1.240
H 1.950 -2.282 -0.348
C 0.121 0.713 1.146
H -0.266 0.879 2.151
H -1.422 0.327 -1.764
S 1.869 -1.117 -0.999
C 0.064 -0.886 -0.831
C -0.262 1.871 0.229
F -0.579 -2.919 1.018
C -0.228 -1.742 1.560
H 1.207 0.637 1.216
H -0.409 -1.793 -1.202
F 1.035 -1.870 1.981
H 0.022 0.105 -2.742
H -0.140 2.429 -1.854
H -1.521 -0.510 0.515
C 0.199 1.623 -1.204

Harmonic vibrations (cm^-1): 53, 110, 143, 167, 211, 236, 265, 295, 309, 373, 402, 466, 500, 522, 574, 615, 701, 708, 799, 837, 858, 886, 923, 928, 964, 1024, 1057, 1083, 1106, 1112, 1157, 1175, 1187, 1239, 1248, 1288, 1302, 1316, 1340, 1342, 1373, 1383, 1394, 1396, 1426, 1489, 1494, 1497, 1509, 2717, 3021, 3023, 3027, 3041, 3057, 3086, 3089, 3094, 3099, 3108
Zero-point energy: 461 kJ/mol
Entropy at 298.15 K (vibrations below 60 cm^-1 counted as 60): 421.9 J/(mol K)
Rotational constants (GHz): 1.371, 0.778, 0.622